Tautomeric equilibria (computed, isolated molecules, 298.15 K, machine-learned potential, ±0.018 eV)

tautomer A      tautomer B      ΔH (A to B) (eV)  ΔG (A to B) (eV)  B at equilibrium (%)
O=C(O)Cn1ccnn1  OC(O)=Cn1ccnn1  0.681             0.711             <1